Geometry and vibrations, computed (gas phase, Å, at the energy minimum)

CCc1nnnc(C(N)=O)c1NC(=O)c1nn[nH]n1, C8H9N9O2:

Vibrational wavenumbers, cm⁻¹: 36, 41, 43, 61, 72, 103, 118, 162, 178, 199, 211, 243, 260, 313, 319, 331, 351, 388, 428, 492, 505, 556, 575, 595, 630, 634, 653, 684, 715, 738, 750, 752, 800, 808, 839, 863, 912, 954, 1016, 1035, 1037, 1058, 1082, 1105, 1110, 1117, 1169, 1200, 1221, 1252, 1279, 1291, 1324, 1349, 1373, 1383, 1420, 1447, 1465, 1476, 1503, 1506, 1515, 1547, 1562, 1597, 1622, 1752, 1782, 3052, 3061, 3101, 3125, 3152, 3420, 3585, 3650, 3733
Zero-point energy: 531.1 kJ/mol
Entropy at 298.15 K (vibrations below 60 cm^-1 counted as 60): 550.2 J/(mol K)
Rotational constants (GHz): 0.562, 0.272, 0.196

28
CCc1nnnc(C(N)=O)c1NC(=O)c1nn[nH]n1
C 0.20 -2.46 2.89
C 0.61 -1.71 1.63
C 0.33 -0.24 1.71
N 0.46 0.32 2.92
N 0.13 1.58 3.14
N -0.43 2.29 2.19
C -0.57 1.80 0.96
C -1.27 2.70 -0.02
N -1.51 3.93 0.43
O -1.58 2.30 -1.14
C -0.11 0.53 0.63
N -0.18 0.06 -0.68
C 0.89 -0.57 -1.29
O 1.93 -0.86 -0.75
C 0.62 -0.85 -2.73
N -0.52 -0.51 -3.36
N -0.39 -0.91 -4.60
N 0.81 -1.46 -4.65
N 1.49 -1.46 -3.52
H 0.75 -2.12 3.75
H -0.87 -2.33 3.09
H 0.38 -3.53 2.75
H 0.09 -2.11 0.76
H 1.68 -1.84 1.43
H -1.28 4.16 1.38
H -2.02 4.57 -0.15
H -0.83 0.56 -1.28
H 1.18 -1.86 -5.50

Cc1ccc([C@@H](c2ccccc2)[C@H]2CO2)cc1, C16H16O:

Vibrational wavenumbers, cm⁻¹: 17, 29, 41, 50, 89, 98, 149, 162, 240, 256, 273, 317, 362, 382, 411, 412, 443, 492, 555, 577, 625, 647, 676, 711, 727, 766, 785, 798, 821, 855, 858, 867, 872, 900, 931, 967, 979, 986, 988, 1005, 1008, 1018, 1042, 1049, 1065, 1079, 1099, 1106, 1135, 1166, 1172, 1178, 1201, 1208, 1212, 1214, 1245, 1274, 1296, 1313, 1335, 1344, 1355, 1372, 1418, 1431, 1444, 1487, 1494, 1503, 1529, 1531, 1555, 1622, 1631, 1651, 1665, 3021, 3039, 3104, 3114, 3124, 3126, 3161, 3165, 3171, 3178, 3181, 3191, 3198, 3200, 3208, 3212
Zero-point energy: 723.5 kJ/mol
Entropy at 298.15 K (vibrations below 60 cm^-1 counted as 60): 516.3 J/(mol K)
Rotational constants (GHz): 0.791, 0.312, 0.263

33
Cc1ccc([C@@H](c2ccccc2)[C@H]2CO2)cc1
C 3.66 -0.29 3.29
C 2.39 -0.31 2.49
C 2.03 -1.41 1.73
C 0.85 -1.43 0.98
C 0.00 -0.33 0.98
C -1.27 -0.28 0.16
C -1.12 0.59 -1.07
C -0.06 0.41 -1.95
C 0.05 1.19 -3.10
C -0.90 2.17 -3.37
C -1.96 2.37 -2.49
C -2.07 1.58 -1.35
C -1.79 -1.66 -0.16
C -2.52 -1.98 -1.38
O -1.16 -2.38 -1.22
C 0.37 0.79 1.74
C 1.54 0.80 2.48
H 3.46 -0.08 4.34
H 4.34 0.49 2.93
H 4.18 -1.24 3.22
H 2.68 -2.28 1.71
H 0.61 -2.30 0.39
H -2.04 0.19 0.79
H 0.68 -0.35 -1.74
H 0.87 1.04 -3.78
H -0.81 2.79 -4.25
H -2.70 3.13 -2.69
H -2.90 1.73 -0.67
H -1.99 -2.28 0.71
H -2.68 -1.20 -2.12
H -3.24 -2.79 -1.38
H -0.28 1.66 1.74
H 1.79 1.67 3.06